## Computed conformers (gas phase, atoms numbered as in the SMILES, hydrogens last, ±0.4 kJ/mol)

### O=CC(=O)C=O

conformer: shape, relative energy (kJ/mol)
1: O1-C2-C3-O4 -148°; C2-C3-C5-O6 32°, 0.0
2: O1-C2-C3-O4 0°; C2-C3-C5-O6 0°, 4.0

### C=C[C@H](CC=O)Cc1ccc(C)cc1

1: C1-C2-C3-C4 -116°; C2-C3-C4-C5 -64°; C3-C4-C5-O6 0°; C2-C3-C7-C8 178°; C3-C7-C8-C9 72°, 0.0
2: C1-C2-C3-C4 6°; C2-C3-C4-C5 165°; C3-C4-C5-O6 -7°; C2-C3-C7-C8 -66°; C3-C7-C8-C9 -76°, 1.4
3: C1-C2-C3-C4 -111°; C2-C3-C4-C5 75°; C3-C4-C5-O6 12°; C2-C3-C7-C8 -176°; C3-C7-C8-C9 67°, 1.4
4: C1-C2-C3-C4 5°; C2-C3-C4-C5 67°; C3-C4-C5-O6 -136°; C2-C3-C7-C8 -172°; C3-C7-C8-C9 -108°, 1.5
5: C1-C2-C3-C4 -121°; C2-C3-C4-C5 171°; C3-C4-C5-O6 118°; C2-C3-C7-C8 59°; C3-C7-C8-C9 90°, 2.5

### COCOC(=S)CC(F)(F)F

1: C1-O2-C3-O4 72°; O2-C3-O4-C5 -178°; C3-O4-C5-S6 -3°; O4-C5-C7-C8 -79°; C5-C7-C8-F9 -61°, 0.0
2: C1-O2-C3-O4 68°; O2-C3-O4-C5 78°; C3-O4-C5-S6 6°; O4-C5-C7-C8 77°; C5-C7-C8-F9 178°, 2.6
3: C1-O2-C3-O4 68°; O2-C3-O4-C5 79°; C3-O4-C5-S6 5°; O4-C5-C7-C8 85°; C5-C7-C8-F9 -57°, 2.7
4: C1-O2-C3-O4 -73°; O2-C3-O4-C5 -178°; C3-O4-C5-S6 -2°; O4-C5-C7-C8 -82°; C5-C7-C8-F9 -61°, 2.8
5: C1-O2-C3-O4 -144°; O2-C3-O4-C5 78°; C3-O4-C5-S6 1°; O4-C5-C7-C8 -80°; C5-C7-C8-F9 61°, 12.5

### C#Cc1ccccc1C(=O)Cc1scnc1[N+](=O)[O-]

1: C7-C8-C9-O10 -32°; C8-C9-C11-C12 -151°; C9-C11-C12-S13 -110°; N15-C16-N17-O18 -6°, 0.0
2: C7-C8-C9-O10 57°; C8-C9-C11-C12 27°; C9-C11-C12-S13 -121°; N15-C16-N17-O18 -175°, 0.8